## Conformers of C1CCO[C@@H]2C[C@H]3CCC[C@@H]3CC[C@@H]2CC1 (computed, gas phase, atoms numbered as in the SMILES, hydrogens last, ±0.1 kcal/mol)

conformer: shape | energy above the lowest (kcal/mol)
1: differs in other angles | 0.00
2: differs in other angles | 1.79
3: differs in other angles | 5.32
4: differs in other angles | 5.53
5: differs in other angles | 6.94